Proton affinities (computed, isolated molecules, 298.15 K, ±2 kJ/mol)

COC1CC(=O)N(S(C)(=O)=O)C1

ion formed	atom	proton affinity (kJ/mol)
COC1CC(=[OH+])N(S(C)(=O)=O)C1	O	880
C[OH+]C1CC(=O)N(S(C)(=O)=O)C1	O	830

COC1CC(=O)N(SC)C1

ion formed	atom	proton affinity (kJ/mol)
COC1CC(=[OH+])N(SC)C1	O	913
COC1CC(=O)N([SH+]C)C1	S	845
C[OH+]C1CC(=O)N(SC)C1	O	796